Bond dissociation enthalpies, calculated (isolated molecules, 298.15 K, from a machine-learned potential, ±2 kJ/mol)

**NCC(F)Cl**

bond	radicals formed	bond dissociation enthalpy (kJ/mol)
C-F	NC[CH]Cl + [F] (fluorine atom)	471
N-H	[NH]CC(F)Cl + [H] (hydrogen atom)	427
C-H	NC[C](F)Cl + [H] (hydrogen atom)	413
C-H	N[CH]C(F)Cl + [H] (hydrogen atom)	381
C-N	[NH2] (amino radical) + [CH2]C(F)Cl	367
C-Cl	NC[CH]F + [Cl] (chlorine atom)	362
C-C	[CH2]N + F[CH]Cl	360

**NCCC(F)S**

bond	radicals formed	bond dissociation enthalpy (kJ/mol)
C-F	NCC[CH]S + [F] (fluorine atom)	451
C-H	NC[CH]C(F)S + [H] (hydrogen atom)	416
N-H	[NH]CCC(F)S + [H] (hydrogen atom)	416
C-H	NCC[C](F)S + [H] (hydrogen atom)	401
C-H	N[CH]CC(F)S + [H] (hydrogen atom)	385
C-C	[CH2]CN + F[CH]S	374
C-N	[NH2] (amino radical) + [CH2]CC(F)S	360
S-H	NCCC(F)[S] + [H] (hydrogen atom)	354
C-C	[CH2]N + [CH2]C(F)S	347
C-S	NCC[CH]F + [SH] (sulfanyl radical)	317

**Nc1ccc(C(F)CC(=O)O)cc1**

bond	radicals formed	bond dissociation enthalpy (kJ/mol)
C-H	Nc1[c]cc(C(F)CC(=O)O)cc1 + [H] (hydrogen atom)	475
C-H	Nc1c[c]c(C(F)CC(=O)O)cc1 + [H] (hydrogen atom)	473
O-H	Nc1ccc(C(F)CC([O])=O)cc1 + [H] (hydrogen atom)	461
C-O	Nc1ccc(C(F)C[C]=O)cc1 + [OH] (hydroxyl radical)	460
C-C	Nc1cc[c]cc1 + O=C(O)C[CH]F	442
C-N	[NH2] (amino radical) + O=C(O)CC(F)c1cc[c]cc1	438
C-F	Nc1ccc([CH]CC(=O)O)cc1 + [F] (fluorine atom)	423
C-H	Nc1ccc(C(F)[CH]C(=O)O)cc1 + [H] (hydrogen atom)	400
C-C	[CH2]C(F)c1ccc(N)cc1 + O=[C]O	393
N-H	[NH]c1ccc(C(F)CC(=O)O)cc1 + [H] (hydrogen atom)	382
C-H	Nc1ccc([C](F)CC(=O)O)cc1 + [H] (hydrogen atom)	370
C-C	Nc1ccc([CH]F)cc1 + [CH2]C(=O)O	315

**O=C(O)C(F)Cc1ccc(F)cc1**

bond	radicals formed	bond dissociation enthalpy (kJ/mol)
C-F	O=C(O)C(F)Cc1cc[c]cc1 + [F] (fluorine atom)	530
C-H	O=C(O)C(F)Cc1c[c]c(F)cc1 + [H] (hydrogen atom)	482
C-H	O=C(O)C(F)Cc1[c]cc(F)cc1 + [H] (hydrogen atom)	474
O-H	[O]C(=O)C(F)Cc1ccc(F)cc1 + [H] (hydrogen atom)	465
C-O	O=[C]C(F)Cc1ccc(F)cc1 + [OH] (hydroxyl radical)	456
C-C	[CH2]C(F)C(=O)O + Fc1cc[c]cc1	441
C-F	O=C(O)[CH]Cc1ccc(F)cc1 + [F] (fluorine atom)	436
C-H	O=C(O)C(F)[CH]c1ccc(F)cc1 + [H] (hydrogen atom)	382
C-H	O=C(O)[C](F)Cc1ccc(F)cc1 + [H] (hydrogen atom)	382
C-C	O=[C]O + F[CH]Cc1ccc(F)cc1	377
C-C	O=C(O)[CH]F + [CH2]c1ccc(F)cc1	308